Electron affinities of radicals, computed (isolated molecules, 298.15 K, machine-learned potential, ±2 kJ/mol):

radical: anion; electron affinity (kJ/mol)
COC(=O)[C](N)C(=O)NCN(C)C: COC(=O)[C-](N)C(=O)NCN(C)C; 166
COC(=O)[C](N)C(=O)NCNC(C)=O: COC(=O)[C-](N)C(=O)NCNC(C)=O; 187
COC(=O)[C](N)C(=O)NCO: COC(=O)[C-](N)C(=O)NCO; 188
COC(=O)C([NH])C(=O)NCN(C)C: COC(=O)C([NH-])C(=O)NCN(C)C; 189
COC(=O)C([NH])C(=O)NCNC(C)=O: COC(=O)C([NH-])C(=O)NCNC(C)=O; 194
[CH2]C(=O)NCNC(=O)C(N)C(=O)OC: [CH2-]C(=O)NCNC(=O)C(N)C(=O)OC; 197
COC(=O)C([NH])C(=O)NCO: COC(=O)C([NH-])C(=O)NCO; 198
COC(=O)C(N)C(=O)NC[O]: COC(=O)C(N)C(=O)NC[O-]; 248
COC(=O)C(N)C(=O)[N]CN(C)C: COC(=O)C(N)C(=O)[N-]CN(C)C; 310
COC(=O)C(N)C(=O)NC[N]C(C)=O: COC(=O)C(N)C(=O)NC[N-]C(C)=O; 318
COC(=O)C(N)C(=O)[N]CO: COC(=O)C(N)C(=O)[N-]CO; 325
COC(=O)C(N)C(=O)[N]CNC(C)=O: COC(=O)C(N)C(=O)[N-]CNC(C)=O; 345